# Calculated isomers (gas phase, 298.15 K)

## C9H16N2 (±0.2 kcal/mol)

{"isomer": "C1C[C@@H]2[C@@H]3CNC[C@@H]3N[C@@H]2C1", "delta_h_relative_to_the_lowest_isomer_listed_kcal_per_mol": 0.0}
{"isomer": "C1C[C@@H]2[C@@H]3CNC[C@@H]3N[C@H]2C1", "delta_h_relative_to_the_lowest_isomer_listed_kcal_per_mol": 9.5}
{"isomer": "C1C[C@@H]2[C@@H]3CNC[C@H]3N[C@@H]2C1", "delta_h_relative_to_the_lowest_isomer_listed_kcal_per_mol": 11.4}
{"isomer": "C1C[C@@H]2[C@@H]3CNC[C@H]3N[C@H]2C1", "delta_h_relative_to_the_lowest_isomer_listed_kcal_per_mol": 30.2}

## C5H5NO (±0.3 kcal/mol)

{"isomer": "2-hydroxypyridine (Oc1ccccn1)", "delta_h_relative_to_the_lowest_isomer_listed_kcal_per_mol": 0.0}
{"isomer": "Oc1ccncc1", "delta_h_relative_to_the_lowest_isomer_listed_kcal_per_mol": 7.3}
{"isomer": "3-hydroxypyridine (Oc1cccnc1)", "delta_h_relative_to_the_lowest_isomer_listed_kcal_per_mol": 9.6}
{"isomer": "O=Cc1ccc[nH]1", "delta_h_relative_to_the_lowest_isomer_listed_kcal_per_mol": 9.9}
{"isomer": "C=Cc1ncco1", "delta_h_relative_to_the_lowest_isomer_listed_kcal_per_mol": 26.6}
{"isomer": "C=Cc1cnco1", "delta_h_relative_to_the_lowest_isomer_listed_kcal_per_mol": 26.6}
{"isomer": "C=Cc1ccno1", "delta_h_relative_to_the_lowest_isomer_listed_kcal_per_mol": 49.9}
{"isomer": "C=Cc1ccon1", "delta_h_relative_to_the_lowest_isomer_listed_kcal_per_mol": 50.9}

## C5H9FSi (±0.17 kcal/mol)

{"isomer": "F/C=C\\[C@@H]1C[C@H]1[SiH3]", "delta_h_relative_to_the_lowest_isomer_listed_kcal_per_mol": 0.0}
{"isomer": "F/C=C\\[C@@H]1C[C@@H]1[SiH3]", "delta_h_relative_to_the_lowest_isomer_listed_kcal_per_mol": 0.9}
{"isomer": "F/C=C/[C@@H]1C[C@H]1[SiH3]", "delta_h_relative_to_the_lowest_isomer_listed_kcal_per_mol": 1.5}
{"isomer": "F/C=C/[C@@H]1C[C@@H]1[SiH3]", "delta_h_relative_to_the_lowest_isomer_listed_kcal_per_mol": 1.7}

## C6H13BO (±0.4 kcal/mol)

{"isomer": "CB(C)CCC(C)=O", "delta_h_relative_to_the_lowest_isomer_listed_kcal_per_mol": 0.0}
{"isomer": "CCCBCC(C)=O", "delta_h_relative_to_the_lowest_isomer_listed_kcal_per_mol": 12.2}
{"isomer": "CC(C)(C)BCC=O", "delta_h_relative_to_the_lowest_isomer_listed_kcal_per_mol": 18.9}
{"isomer": "OCCCBC1CC1", "delta_h_relative_to_the_lowest_isomer_listed_kcal_per_mol": 31.9}

## C17H22N2O2 (±0.3 kcal/mol)

{"isomer": "COC(=O)[C@@H]1CCCCC[C@H]1Cn1cnc2ccccc21", "delta_h_relative_to_the_lowest_isomer_listed_kcal_per_mol": 0.0}
{"isomer": "COC(=O)[C@@H]1CCCCC[C@@H]1Cn1cnc2ccccc21", "delta_h_relative_to_the_lowest_isomer_listed_kcal_per_mol": 0.5}

## C15H25ClN4O3 (±0.3 kcal/mol)

{"isomer": "CC(=O)N[C@@H](c1nnc(N)o1)[C@@]1(Cl)CC[C@@H](OCC(C)(C)C)C1", "delta_h_relative_to_the_lowest_isomer_listed_kcal_per_mol": 0.0}
{"isomer": "CC(=O)N[C@@H](c1nnc(N)o1)[C@]1(Cl)CC[C@H](OCC(C)(C)C)C1", "delta_h_relative_to_the_lowest_isomer_listed_kcal_per_mol": 0.4}
{"isomer": "CC(=O)N[C@@H](c1nnc(N)o1)[C@@]1(Cl)CC[C@H](OCC(C)(C)C)C1", "delta_h_relative_to_the_lowest_isomer_listed_kcal_per_mol": 0.9}
{"isomer": "CC(=O)N[C@@H](c1nnc(N)o1)[C@]1(Cl)CC[C@@H](OCC(C)(C)C)C1", "delta_h_relative_to_the_lowest_isomer_listed_kcal_per_mol": 1.7}

## C5H10O3 (±0.18 kcal/mol)

{"isomer": "OCC/C=C(\\O)CO", "delta_h_relative_to_the_lowest_isomer_listed_kcal_per_mol": 0.0}
{"isomer": "OCC/C=C(/O)CO", "delta_h_relative_to_the_lowest_isomer_listed_kcal_per_mol": 3.3}

## C19H28N2OS (±0.3 kcal/mol)

{"isomer": "CC(=O)c1cc(N(C)[C@@H]2CCC[C@@H]3SCCC[C@@H]3CC2)ccn1", "delta_h_relative_to_the_lowest_isomer_listed_kcal_per_mol": 0.0}
{"isomer": "CC(=O)c1cc(N(C)[C@@H]2CCC[C@@H]3SCCC[C@H]3CC2)ccn1", "delta_h_relative_to_the_lowest_isomer_listed_kcal_per_mol": 1.4}
{"isomer": "CC(=O)c1cc(N(C)[C@@H]2CCC[C@H]3SCCC[C@H]3CC2)ccn1", "delta_h_relative_to_the_lowest_isomer_listed_kcal_per_mol": 3.0}
{"isomer": "CC(=O)c1cc(N(C)[C@@H]2CCC[C@H]3SCCC[C@@H]3CC2)ccn1", "delta_h_relative_to_the_lowest_isomer_listed_kcal_per_mol": 3.9}